# Calculated conformers of C=Cc1nccc(C(=O)Cc2nc[nH]c2C(C)(C)C)n1 (isolated molecules, atoms numbered as in the SMILES, hydrogens last, from a machine-learned potential, ±0.4 kJ/mol)

conformer  shape                                                                                               ΔE (kJ/mol)
1          C1-C2-C3-N4 172°; C6-C7-C8-O9 8°; C7-C8-C10-C11 63°; C8-C10-C11-N12 -120°; N14-C15-C16-C17 96°      0.0
2          C1-C2-C3-N4 -176°; C6-C7-C8-O9 22°; C7-C8-C10-C11 61°; C8-C10-C11-N12 22°; N14-C15-C16-C17 9°       0.5
3          C1-C2-C3-N4 -179°; C6-C7-C8-O9 -7°; C7-C8-C10-C11 -169°; C8-C10-C11-N12 101°; N14-C15-C16-C17 168°  1.4
4          C1-C2-C3-N4 0°; C6-C7-C8-O9 7°; C7-C8-C10-C11 169°; C8-C10-C11-N12 -102°; N14-C15-C16-C17 -168°     1.7
5          C1-C2-C3-N4 0°; C6-C7-C8-O9 -5°; C7-C8-C10-C11 -175°; C8-C10-C11-N12 87°; N14-C15-C16-C17 -10°      3.7